Enthalpies of homolysis, calculated (isolated molecules, 298.15 K, some bonds left out, from a machine-learned potential, ±0.5 kcal/mol):

CCC(CCC#N)CSC:

bond: radicals formed; enthalpy of homolysis (kcal/mol)
- C-S: [CH2]C(CC)CCC#N + C[S]; 73.1
- C-S: CCC(C[S])CCC#N + [CH3] (methyl radical); 73.3
- C-C: CC[CH]CCC#N + [CH2]SC; 80.8
- C-C: [CH2]C(CC)CSC + [CH2]C#N; 83.8
- C-C: [CH2]C (ethyl radical) + CSC[CH]CCC#N; 86.1
- C-C: CC[CH]CSC + [CH2]CC#N; 88.3
- C-C: [CH3] (methyl radical) + [CH2]C(CCC#N)CSC; 88.9
- C-H: CCC([CH]SC)CCC#N + [H] (hydrogen atom); 91.7
- C-H: CCC(C[CH]C#N)CSC + [H] (hydrogen atom); 93.1
- C-H: [CH2]SCC(CC)CCC#N + [H] (hydrogen atom); 93.8
- C-H: CC[C](CCC#N)CSC + [H] (hydrogen atom); 96.1
- C-H: C[CH]C(CCC#N)CSC + [H] (hydrogen atom); 98.7
- C-H: CCC([CH]CC#N)CSC + [H] (hydrogen atom); 99.5
- C-H: [CH2]CC(CCC#N)CSC + [H] (hydrogen atom); 101.3
- C-C: [CH2]CC(CC)CSC + [C]#N; 122.1

COc1c(F)cccc1S:

- C-O: [CH3] (methyl radical) + [O]c1c(F)cccc1S; 57.5
- S-H: COc1c(F)cccc1[S] + [H] (hydrogen atom); 83.1
- C-S: COc1[c]cccc1F + [SH] (sulfanyl radical); 87.4
- C-H: [CH2]Oc1c(F)cccc1S + [H] (hydrogen atom); 98.5
- C-O: C[O] (methoxy radical) + Fc1[c]c(S)ccc1; 101.1
- C-H: COc1c(F)c[c]cc1S + [H] (hydrogen atom); 113.4
- C-H: COc1c(S)[c]ccc1F + [H] (hydrogen atom); 114.0
- C-H: COc1c(F)[c]ccc1S + [H] (hydrogen atom); 115.5
- C-F: COc1[c]cccc1S + [F] (fluorine atom); 121.8

N#Cc1cnc(-c2ccccc2)cn1:

- C-H: N#Cc1cnc(-c2ccccc2)[c]n1 + [H] (hydrogen atom); 106.1
- C-H: N#Cc1[c]nc(-c2ccccc2)cn1 + [H] (hydrogen atom); 108.2
- C-H: N#Cc1cnc(-c2[c]cccc2)cn1 + [H] (hydrogen atom); 111.6
- C-H: N#Cc1cnc(-c2c[c]ccc2)cn1 + [H] (hydrogen atom); 113.0
- C-H: N#Cc1cnc(-c2cc[c]cc2)cn1 + [H] (hydrogen atom); 113.1
- C-C: N#Cc1cn[c]cn1 + [c]1ccccc1 (phenyl radical); 116.0
- C-C: [C]#N + [c]1cnc(-c2ccccc2)cn1; 125.9

NCc1ccc(CO)cn1:

- C-N: [NH2] (amino radical) + [CH2]c1ccc(CO)cn1; 74.8
- C-H: N[CH]c1ccc(CO)cn1 + [H] (hydrogen atom); 76.2
- C-O: [CH2]c1ccc(CN)nc1 + [OH] (hydroxyl radical); 81.5
- C-H: NCc1ccc([CH]O)cn1 + [H] (hydrogen atom); 83.5
- C-C: [CH2]N + OCc1cc[c]nc1; 92.4
- C-C: NCc1cc[c]cn1 + [CH2]O; 99.9
- N-H: [NH]Cc1ccc(CO)cn1 + [H] (hydrogen atom); 100.0
- O-H: NCc1ccc(C[O])cn1 + [H] (hydrogen atom); 105.4
- C-H: NCc1ccc(CO)[c]n1 + [H] (hydrogen atom); 106.7
- C-H: NCc1c[c]c(CO)cn1 + [H] (hydrogen atom); 112.5
- C-H: NCc1[c]cc(CO)cn1 + [H] (hydrogen atom); 112.7

CN=C(CC1CC1)OC:

- C-O: CN=C([O])CC1CC1 + [CH3] (methyl radical); 71.4
- C-N: [CH3] (methyl radical) + COC(=[N])CC1CC1; 78.2
- C-H: CN=C([CH]C1CC1)OC + [H] (hydrogen atom); 89.0
- C-H: [CH2]N=C(CC1CC1)OC + [H] (hydrogen atom); 89.2
- C-C: CN=[C]OC + [CH2]C1CC1; 90.3
- C-C: [CH2]C(=NC)OC + [CH]1CC1; 91.3
- C-O: CN=[C]CC1CC1 + C[O] (methoxy radical); 95.3
- C-H: [CH2]OC(CC1CC1)=NC + [H] (hydrogen atom); 98.9
- C-H: CN=C(C[C]1CC1)OC + [H] (hydrogen atom); 106.1
- C-H: CN=C(CC1[CH]C1)OC + [H] (hydrogen atom); 109.0

Sc1cocc1Cl:

- S-H: [S]c1cocc1Cl + [H] (hydrogen atom); 78.7
- C-S: [SH] (sulfanyl radical) + Clc1[c]coc1; 95.3
- C-Cl: Sc1[c]coc1 + [Cl] (chlorine atom); 101.5
- C-H: Sc1co[c]c1Cl + [H] (hydrogen atom); 121.2

C#CC1CCN(N)CC1:

- N-N: C#CC1CC[N]CC1 + [NH2] (amino radical); 64.4
- N-H: C#CC1CCN([NH])CC1 + [H] (hydrogen atom); 81.7
- C-H: C#C[C]1CCN(N)CC1 + [H] (hydrogen atom); 87.6
- C-H: C#CC1C[CH]N(N)CC1 + [H] (hydrogen atom); 92.7
- C-H: C#CC1[CH]CN(N)CC1 + [H] (hydrogen atom); 101.3
- C-C: [C]#C + NN1CC[CH]CC1; 124.5
- C-H: [C]#CC1CCN(N)CC1 + [H] (hydrogen atom); 133.1

CC(NC(=O)c1ccccc1)S(C)(=O)=O:

- C-S: C[CH]NC(=O)c1ccccc1 + C[S](=O)=O; 66.9
- C-S: CC(NC(=O)c1ccccc1)[S](=O)=O + [CH3] (methyl radical); 71.6
- C-C: [CH3] (methyl radical) + CS(=O)(=O)[CH]NC(=O)c1ccccc1; 84.6
- C-H: C[C](NC(=O)c1ccccc1)S(C)(=O)=O + [H] (hydrogen atom); 92.9
- C-N: C[CH]S(C)(=O)=O + [NH]C(=O)c1ccccc1; 97.0
- C-N: CC([NH])S(C)(=O)=O + O=[C]c1ccccc1; 97.8
- C-H: [CH2]C(NC(=O)c1ccccc1)S(C)(=O)=O + [H] (hydrogen atom); 102.9
- C-C: CC(N[C]=O)S(C)(=O)=O + [c]1ccccc1 (phenyl radical); 103.0
- C-H: [CH2]S(=O)(=O)C(C)NC(=O)c1ccccc1 + [H] (hydrogen atom); 104.2
- N-H: CC([N]C(=O)c1ccccc1)S(C)(=O)=O + [H] (hydrogen atom); 108.4
- C-H: CC(NC(=O)c1[c]cccc1)S(C)(=O)=O + [H] (hydrogen atom); 111.0
- C-H: CC(NC(=O)c1c[c]ccc1)S(C)(=O)=O + [H] (hydrogen atom); 113.0
- C-H: CC(NC(=O)c1cc[c]cc1)S(C)(=O)=O + [H] (hydrogen atom); 113.0